Geometry (calculated, gas phase, Å, at the energy minimum)

COC(=O)CNC(=O)c1cccc(SC)c1, C11H13NO3S:

Rotational constants (GHz): 1.343, 0.167, 0.151

29
COC(=O)CNC(=O)c1cccc(SC)c1 C11H13NO3S
S 3.120 -1.154 3.897
C -0.884 0.149 -2.461
H -3.191 1.938 -5.692
H 5.207 -1.756 3.038
H 3.928 -2.398 1.993
O -2.143 1.147 -4.165
H 2.317 -1.081 1.006
N -0.802 0.090 -1.028
H 0.616 -0.440 4.905
H -1.104 -0.828 -2.892
H -1.392 0.724 -0.517
C -0.823 -0.173 1.845
O -2.608 1.775 -2.059
H -4.118 1.790 -4.171
C -1.973 1.115 -2.844
C 0.278 -0.501 1.060
C 4.257 -1.531 2.560
H -2.905 3.070 -4.341
C 0.521 -0.455 3.828
C 1.499 -0.816 1.657
C -0.692 -0.154 3.232
H 4.386 -0.676 1.900
H -1.785 0.037 1.400
C 1.631 -0.789 3.041
H -1.545 0.090 3.849
C -3.161 2.051 -4.615
O 1.076 -1.147 -1.090
H 0.059 0.477 -2.902
C 0.231 -0.554 -0.435

COC(=O)c1cccc(C(=O)NCC2CC2)c1, C13H15NO3:

Rotational constants (GHz): 0.895, 0.201, 0.174

32
COC(=O)c1cccc(C(=O)NCC2CC2)c1 C13H15NO3
H -0.440 2.973 2.235
C -0.517 1.358 3.630
C 2.451 -1.080 -5.168
C 0.194 -1.114 -2.283
H 1.382 0.580 4.496
H -0.352 1.886 5.782
H 3.400 -0.897 -4.670
C -0.408 -2.365 -2.403
H -0.127 -3.017 -3.215
H 0.237 1.186 0.825
H -2.031 2.220 2.384
H 1.594 1.994 3.370
H -1.038 0.440 3.863
C -1.726 -1.905 -0.439
H 2.541 -1.890 -5.882
O 1.469 -1.513 -4.220
C -0.159 -0.264 -1.237
H -0.122 3.288 4.645
O 1.769 0.443 -3.163
H 2.124 -0.167 -5.658
C -1.114 -0.659 -0.307
C -1.371 -2.755 -1.478
C -0.962 2.023 2.357
H -1.845 -3.721 -1.570
C 0.932 1.436 4.018
N -0.703 1.216 1.178
O -2.588 -0.008 1.439
H -2.480 -2.184 0.283
C 1.218 -0.628 -3.245
C -0.101 2.217 4.787
H 0.313 0.708 -1.199
C -1.540 0.199 0.846

COC(=O)c1cccc(C(=O)NCN(C)C)c1, C12H16N2O3:

Rotational constants (GHz): 0.671, 0.262, 0.197

33
COC(=O)c1cccc(C(=O)NCN(C)C)c1 C12H16N2O3
C -2.014 -1.964 3.687
H -1.696 -2.973 3.933
H 1.507 1.975 1.506
H 1.425 2.818 -2.146
C -0.868 -0.954 -0.190
C 1.111 2.793 -1.106
H -0.396 1.549 -0.237
H 2.828 3.128 1.731
H -2.681 -3.743 -0.815
H 0.464 3.644 -0.898
C -0.455 -0.651 -1.484
C 1.932 2.924 1.147
C -1.668 -2.072 0.042
H 2.903 0.854 -0.260
C -0.829 -1.480 -2.541
N 2.274 2.893 -0.262
H -1.521 -1.239 4.325
C 3.255 1.857 -0.540
N 0.317 1.579 -0.942
H -0.550 -0.357 0.652
C -1.636 -2.587 -2.310
O 1.155 0.529 -2.769
H 1.214 3.722 1.334
H -0.472 -1.242 -3.532
C -2.059 -2.884 -1.020
H -1.930 -3.221 -3.133
O -2.846 -3.374 1.655
C 0.416 0.527 -1.799
C -2.118 -2.445 1.409
H 4.162 2.070 0.023
H -3.094 -1.896 3.789
H 3.488 1.849 -1.602
O -1.618 -1.630 2.352

COC(=O)c1cccc(C(=O)NCS(C)(=O)=O)c1, C11H13NO5S:

Rotational constants (GHz): 0.686, 0.176, 0.150

31
COC(=O)c1cccc(C(=O)NCS(C)(=O)=O)c1 C11H13NO5S
H 0.780 -0.705 0.985
C -0.045 -2.231 -2.469
H -1.844 2.687 -1.458
H -0.026 -4.121 -1.427
C 0.533 1.194 -1.041
H -2.812 4.157 -1.152
C -1.809 3.738 -1.191
C 0.109 -0.857 -2.345
C 0.957 -3.601 3.331
O -1.939 3.077 1.322
H 1.191 -2.937 4.154
H 0.001 1.230 0.941
S -1.166 3.908 0.442
O 0.737 1.864 -2.039
H -1.180 4.295 -1.878
H -0.265 -2.664 -3.434
O 0.398 -4.605 0.984
O -0.988 5.300 0.728
C 0.386 -0.291 -1.100
C 0.522 -3.408 1.049
C 0.377 -2.490 -0.112
C 0.473 3.179 0.355
H 0.023 -0.203 -3.201
H 1.760 -4.314 3.168
N 0.430 1.759 0.200
C 0.087 -3.049 -1.355
C 0.526 -1.111 0.016
O 0.808 -2.754 2.185
H 0.934 3.468 1.299
H 1.009 3.626 -0.478
H 0.033 -4.140 3.521

COC(=O)c1cccc(C(=O)NCSC)c1, C11H13NO3S:

Rotational constants (GHz): 0.925, 0.205, 0.180

29
COC(=O)c1cccc(C(=O)NCSC)c1 C11H13NO3S
H -2.644 -1.807 -1.952
O -0.112 0.905 -3.291
C -1.153 -0.326 -1.536
S 3.626 0.927 2.902
H 2.200 -1.020 2.894
C -0.604 0.013 0.789
C 2.839 -0.525 3.621
H 2.519 2.875 2.205
H -2.166 -0.883 -5.746
C -0.417 0.331 -0.552
H 3.640 -1.202 3.909
C 0.140 0.681 1.904
H 2.255 -0.252 4.496
O -1.684 -0.609 -3.810
H 1.677 1.149 0.643
N 1.287 1.327 1.551
H -2.990 -2.373 0.438
H 1.563 2.042 3.449
H -1.686 -1.176 2.189
H 0.267 1.105 -0.871
C -2.269 -1.618 0.159
H -1.700 0.793 -5.340
C -1.481 -0.260 -5.184
C -1.542 -0.959 1.140
C -2.078 -1.305 -1.183
C 2.151 1.909 2.546
O -0.271 0.645 3.052
C -0.912 0.069 -2.949
H -0.452 -0.456 -5.473

COCNC(=O)c1cccc(-c2ccccc2)c1, C15H15NO2:

Rotational constants (GHz): 0.699, 0.213, 0.173

33
COCNC(=O)c1cccc(-c2ccccc2)c1 C15H15NO2
H 5.585 -1.480 -0.319
C 4.569 -1.406 -0.680
H -1.717 -0.927 1.364
H 2.445 -2.839 -2.893
O -4.354 -1.355 0.460
H 1.462 3.929 0.972
C 3.716 -0.448 -0.146
C 1.950 1.969 0.258
C -0.236 2.623 1.032
H 0.937 -1.133 -1.955
O -2.978 1.945 1.102
H -3.722 0.001 -0.987
C 0.155 0.375 0.253
H 4.068 0.209 0.637
C -4.633 -0.469 -0.610
C -0.706 1.335 0.782
H -3.813 -1.422 2.379
C 1.950 -1.218 -1.583
C 1.093 2.932 0.777
H -0.924 3.359 1.420
H -4.392 0.182 1.838
C -2.146 1.054 1.084
H -5.323 0.315 -0.294
H 2.977 2.225 0.036
N -2.455 -0.247 1.350
C 2.395 -0.342 -0.590
C 4.115 -2.273 -1.669
C 1.491 0.680 -0.018
C -3.805 -0.697 1.570
H 4.779 -3.017 -2.085
C 2.803 -2.175 -2.118
H -5.084 -1.062 -1.399
H -0.202 -0.622 0.030